Vibrations (calculated, isolated molecules, harmonic):

CC(=O)N[C@H](CC=O)CC(F)(F)F, C7H10F3NO2:

Vibrational wavenumbers, cm⁻¹: 21, 36, 43, 67, 80, 97, 140, 184, 197, 227, 256, 320, 377, 400, 455, 481, 544, 546, 559, 613, 655, 677, 723, 799, 826, 857, 941, 955, 994, 1009, 1034, 1060, 1118, 1138, 1162, 1210, 1252, 1271, 1292, 1306, 1347, 1374, 1404, 1412, 1425, 1430, 1458, 1478, 1491, 1496, 1544, 1749, 1770, 2951, 3036, 3057, 3085, 3091, 3109, 3134, 3143, 3163, 3622
Zero-point energy: 109.6 kcal/mol
Entropy at 298.15 K (vibrations below 60 cm^-1 counted as 60): 496.7 J/(mol K)
Rotational constants (GHz): 1.239, 0.466, 0.403

CC(=O)N[C@H](CC=O)COC(C)=O, C8H13NO4:

Vibrational wavenumbers, cm⁻¹: 32, 45, 59, 67, 77, 98, 109, 114, 144, 175, 216, 242, 269, 336, 391, 433, 449, 538, 575, 607, 629, 656, 670, 714, 772, 830, 891, 944, 950, 987, 1008, 1044, 1046, 1062, 1075, 1096, 1158, 1193, 1228, 1282, 1296, 1329, 1336, 1370, 1403, 1408, 1415, 1422, 1429, 1451, 1479, 1481, 1487, 1496, 1498, 1561, 1734, 1776, 1782, 2935, 3040, 3056, 3057, 3068, 3086, 3093, 3136, 3142, 3155, 3175, 3185, 3589
Zero-point energy: 133.1 kcal/mol
Entropy at 298.15 K (vibrations below 60 cm^-1 counted as 60): 518.5 J/(mol K)
Rotational constants (GHz): 0.813, 0.648, 0.400

CC(=O)N[C@H](CC=O)Cc1ccc(F)cc1, C12H14FNO2:

Vibrational wavenumbers, cm⁻¹: 20, 37, 48, 56, 60, 83, 98, 136, 153, 190, 226, 279, 328, 342, 382, 423, 426, 440, 451, 511, 550, 564, 618, 645, 659, 705, 727, 782, 786, 823, 835, 852, 865, 939, 947, 966, 982, 997, 1017, 1035, 1045, 1061, 1106, 1129, 1161, 1177, 1192, 1234, 1263, 1265, 1272, 1317, 1324, 1339, 1366, 1393, 1399, 1410, 1424, 1445, 1450, 1480, 1494, 1498, 1538, 1553, 1643, 1660, 1741, 1771, 2940, 3029, 3053, 3058, 3074, 3086, 3109, 3139, 3154, 3174, 3177, 3214, 3216, 3628
Zero-point energy: 151.8 kcal/mol
Entropy at 298.15 K (vibrations below 60 cm^-1 counted as 60): 539.2 J/(mol K)
Rotational constants (GHz): 0.959, 0.265, 0.222

CC(=O)N[C@H](CF)CC=O, C6H10FNO2:

Vibrational wavenumbers, cm⁻¹: 29, 54, 73, 91, 108, 140, 195, 229, 248, 344, 385, 437, 509, 544, 624, 664, 712, 788, 831, 946, 960, 1005, 1027, 1060, 1063, 1089, 1156, 1178, 1250, 1264, 1279, 1345, 1378, 1395, 1408, 1426, 1433, 1448, 1481, 1495, 1522, 1543, 1749, 1771, 2950, 3037, 3058, 3071, 3087, 3100, 3136, 3140, 3154, 3636
Zero-point energy: 101.6 kcal/mol
Entropy at 298.15 K (vibrations below 60 cm^-1 counted as 60): 444.3 J/(mol K)
Rotational constants (GHz): 1.727, 0.893, 0.686

CC(=O)N[C@H](CN)CC=O, C6H12N2O2:

Vibrational wavenumbers, cm⁻¹: 52, 64, 90, 105, 126, 150, 208, 243, 272, 298, 326, 405, 447, 550, 562, 621, 669, 717, 848, 872, 884, 905, 987, 999, 1014, 1029, 1062, 1074, 1104, 1142, 1204, 1242, 1266, 1316, 1345, 1371, 1399, 1411, 1421, 1426, 1474, 1482, 1495, 1516, 1554, 1655, 1736, 1751, 2999, 3036, 3054, 3058, 3074, 3088, 3116, 3144, 3146, 3503, 3584, 3592
Zero-point energy: 117.6 kcal/mol
Entropy at 298.15 K (vibrations below 60 cm^-1 counted as 60): 442.2 J/(mol K)
Rotational constants (GHz): 1.891, 0.935, 0.776

CC(=O)NC[C@H](CC=O)C(=O)O, C7H11NO4:

Vibrational wavenumbers, cm⁻¹: 52, 67, 91, 96, 106, 120, 146, 154, 214, 256, 274, 356, 384, 453, 523, 546, 562, 608, 628, 670, 687, 743, 780, 816, 898, 907, 989, 1003, 1027, 1063, 1075, 1122, 1156, 1186, 1245, 1263, 1297, 1330, 1343, 1384, 1403, 1408, 1420, 1424, 1453, 1476, 1482, 1494, 1564, 1729, 1778, 1809, 2961, 3030, 3042, 3058, 3080, 3100, 3135, 3138, 3159, 3644, 3774
Zero-point energy: 116.0 kcal/mol
Entropy at 298.15 K (vibrations below 60 cm^-1 counted as 60): 471.4 J/(mol K)
Rotational constants (GHz): 1.490, 0.740, 0.685